Calculated geometry and vibrations (isolated molecules, Å, at the energy minimum):

**CC(=O)Nc1ccnc(NNCN)c1C#N, C9H12N6O**

Frequencies (harmonic, cm-1): 33, 42, 53, 58, 71, 106, 110, 116, 159, 202, 244, 249, 264, 320, 340, 384, 440, 453, 472, 517, 540, 558, 563, 580, 602, 629, 664, 729, 785, 788, 824, 848, 857, 893, 937, 946, 976, 1001, 1014, 1059, 1065, 1103, 1167, 1198, 1207, 1255, 1262, 1290, 1335, 1369, 1394, 1403, 1408, 1409, 1476, 1497, 1500, 1505, 1512, 1542, 1563, 1630, 1647, 1673, 1786, 2256, 3045, 3056, 3103, 3132, 3171, 3182, 3276, 3472, 3509, 3592, 3597, 3608
Zero-point energy: 584 kJ/mol
Entropy at 298.15 K (vibrations below 60 cm^-1 counted as 60): 538.8 J/(mol K)
Rotational constants (GHz): 1.164, 0.269, 0.228

28
CC(=O)Nc1ccnc(NNCN)c1C#N C9H12N6O
C 0.08 -4.43 2.38
C -0.63 -3.56 1.38
O -1.70 -3.85 0.90
N 0.05 -2.39 1.08
C -0.35 -1.36 0.24
C -1.57 -1.33 -0.45
C -1.82 -0.23 -1.25
N -1.01 0.81 -1.42
C 0.15 0.79 -0.76
N 0.98 1.87 -0.89
N 0.73 2.83 -1.89
C -0.12 3.91 -1.37
N 0.55 4.79 -0.45
C 0.52 -0.28 0.08
C 1.77 -0.26 0.76
N 2.78 -0.27 1.32
H -0.20 -5.46 2.21
H -0.24 -4.14 3.38
H 1.17 -4.33 2.33
H 0.95 -2.27 1.52
H -2.27 -2.14 -0.36
H -2.75 -0.19 -1.79
H 1.96 1.72 -0.72
H 0.23 2.36 -2.64
H -0.45 4.48 -2.24
H -1.00 3.50 -0.87
H 1.41 5.13 -0.87
H 0.80 4.30 0.39

**CC(=O)Nc1ccnc(NS(=O)(=O)[C@H]2NCCCO2)c1, C11H16N4O4S**

Frequencies (harmonic, cm-1): 22, 26, 32, 49, 65, 78, 100, 114, 159, 182, 188, 236, 253, 262, 268, 293, 325, 346, 362, 384, 422, 464, 468, 501, 519, 537, 550, 558, 572, 616, 638, 661, 682, 689, 701, 754, 795, 818, 856, 868, 878, 898, 907, 916, 940, 963, 997, 1007, 1011, 1039, 1050, 1059, 1060, 1123, 1135, 1160, 1180, 1198, 1222, 1238, 1247, 1268, 1275, 1301, 1308, 1337, 1350, 1367, 1387, 1396, 1405, 1415, 1418, 1431, 1452, 1479, 1479, 1496, 1500, 1516, 1526, 1528, 1554, 1638, 1654, 1776, 3021, 3043, 3054, 3069, 3097, 3105, 3120, 3127, 3128, 3173, 3182, 3222, 3270, 3566, 3569, 3626
Zero-point energy: 755 kJ/mol
Entropy at 298.15 K (vibrations below 60 cm^-1 counted as 60): 589.5 J/(mol K)
Rotational constants (GHz): 0.560, 0.185, 0.176

36
CC(=O)Nc1ccnc(NS(=O)(=O)[C@H]2NCCCO2)c1 C11H16N4O4S
C 4.60 -2.94 -0.14
C 3.44 -2.50 -1.01
O 3.06 -3.14 -1.97
N 2.85 -1.33 -0.59
C 1.74 -0.68 -1.13
C 1.06 -1.12 -2.27
C -0.02 -0.36 -2.69
N -0.48 0.74 -2.07
C 0.19 1.13 -0.98
N -0.31 2.31 -0.40
S -0.41 2.68 1.20
O -0.66 4.08 1.23
O 0.72 2.10 1.85
C -1.95 1.94 1.90
N -3.01 2.01 0.94
C -3.19 0.82 0.09
C -3.02 -0.47 0.87
C -1.71 -0.41 1.64
O -1.72 0.71 2.52
C 1.31 0.47 -0.48
H 5.22 -3.61 -0.72
H 4.21 -3.47 0.72
H 5.19 -2.10 0.21
H 3.25 -0.89 0.22
H 1.36 -2.00 -2.80
H -0.57 -0.65 -3.57
H -1.04 2.74 -0.95
H -2.15 2.65 2.70
H -3.87 2.25 1.41
H -4.18 0.90 -0.36
H -2.47 0.85 -0.72
H -3.00 -1.32 0.18
H -3.84 -0.62 1.57
H -0.86 -0.34 0.95
H -1.57 -1.27 2.28
H 1.82 0.86 0.39

**CC(=O)Nc1ccnc2c(C(F)F)c(/C=N/O)nnc12, C11H9F2N5O2**

Frequencies (harmonic, cm-1): 32, 37, 42, 58, 75, 87, 94, 116, 136, 170, 196, 199, 236, 257, 279, 313, 327, 346, 422, 433, 452, 509, 529, 533, 556, 576, 590, 604, 613, 662, 715, 728, 744, 799, 837, 849, 876, 890, 908, 950, 961, 996, 1004, 1015, 1061, 1062, 1092, 1093, 1131, 1147, 1207, 1259, 1276, 1306, 1334, 1340, 1384, 1386, 1402, 1404, 1413, 1446, 1470, 1483, 1495, 1514, 1568, 1600, 1616, 1652, 1674, 1776, 3056, 3130, 3166, 3172, 3175, 3178, 3262, 3557, 3834
Zero-point energy: 538 kJ/mol
Entropy at 298.15 K (vibrations below 60 cm^-1 counted as 60): 576.9 J/(mol K)
Rotational constants (GHz): 0.632, 0.189, 0.149

29
CC(=O)Nc1ccnc2c(C(F)F)c(/C=N/O)nnc12 C11H9F2N5O2
C -2.82 -4.08 -0.69
C -2.60 -3.04 0.38
O -3.21 -3.02 1.42
N -1.64 -2.10 0.05
C -1.25 -1.02 0.80
C -1.73 -0.65 2.04
C -1.20 0.51 2.65
N -0.27 1.30 2.15
C 0.21 0.94 0.93
C 1.21 1.71 0.30
C 1.73 2.93 0.99
F 3.06 2.80 1.24
F 1.60 4.02 0.18
C 1.66 1.29 -0.95
C 2.70 2.02 -1.68
N 2.88 1.78 -2.92
O 3.91 2.58 -3.41
N 1.17 0.17 -1.57
N 0.25 -0.54 -0.99
C -0.24 -0.19 0.22
H -3.47 -3.65 -1.46
H -1.89 -4.38 -1.16
H -3.32 -4.93 -0.25
H -1.15 -2.18 -0.83
H -2.49 -1.23 2.53
H -1.58 0.79 3.62
H 1.22 3.12 1.92
H 3.29 2.76 -1.17
H 3.95 2.32 -4.33

**CC(=O)Nc1ccnc2c(C(F)F)c(/C=N\O)nnc12, C11H9F2N5O2**

Frequencies (harmonic, cm-1): 32, 38, 49, 61, 74, 90, 101, 119, 155, 174, 202, 230, 238, 284, 296, 327, 348, 360, 470, 474, 511, 531, 557, 558, 586, 599, 610, 665, 669, 705, 725, 746, 804, 817, 846, 870, 879, 882, 892, 909, 956, 997, 1006, 1018, 1059, 1061, 1087, 1101, 1135, 1164, 1212, 1256, 1277, 1333, 1344, 1387, 1392, 1394, 1404, 1408, 1419, 1460, 1479, 1496, 1499, 1554, 1574, 1597, 1609, 1634, 1654, 1779, 3058, 3134, 3167, 3171, 3174, 3233, 3263, 3380, 3570
Zero-point energy: 541 kJ/mol
Entropy at 298.15 K (vibrations below 60 cm^-1 counted as 60): 566.3 J/(mol K)
Rotational constants (GHz): 0.580, 0.207, 0.157

29
CC(=O)Nc1ccnc2c(C(F)F)c(/C=N\O)nnc12 C11H9F2N5O2
C 4.20 -0.07 2.43
C 3.71 0.19 1.04
O 4.43 0.53 0.13
N 2.34 0.05 0.90
C 1.60 0.27 -0.24
C 2.06 0.67 -1.47
C 1.14 0.84 -2.52
N -0.16 0.65 -2.46
C -0.64 0.25 -1.25
C -2.01 0.02 -1.06
C -2.95 0.22 -2.23
F -3.60 -0.94 -2.50
F -3.89 1.14 -1.91
C -2.44 -0.39 0.20
C -3.85 -0.66 0.50
N -4.40 -1.05 1.61
O -3.62 -1.25 2.70
N -1.56 -0.56 1.23
N -0.29 -0.34 1.07
C 0.18 0.05 -0.12
H 3.59 -0.79 2.97
H 5.23 -0.43 2.37
H 4.20 0.87 2.99
H 1.79 -0.24 1.69
H 3.11 0.85 -1.63
H 1.52 1.16 -3.49
H -2.42 0.54 -3.11
H -4.56 -0.54 -0.30
H -2.69 -1.05 2.46

**CC(=O)Nc1ccnc2c1[C@H](Cl)CC[C@@H]2NCC(=O)c1ccno1, C16H17ClN4O3**

Frequencies (harmonic, cm-1): 17, 26, 29, 36, 46, 54, 64, 90, 101, 119, 142, 161, 186, 190, 221, 234, 263, 291, 315, 335, 341, 355, 373, 426, 445, 476, 482, 505, 527, 542, 559, 577, 625, 634, 639, 643, 668, 672, 719, 758, 791, 815, 828, 837, 864, 874, 893, 899, 917, 929, 929, 943, 951, 967, 996, 1008, 1025, 1034, 1038, 1059, 1067, 1077, 1095, 1105, 1134, 1174, 1208, 1216, 1226, 1228, 1255, 1259, 1264, 1273, 1280, 1283, 1337, 1356, 1361, 1372, 1377, 1381, 1396, 1400, 1405, 1447, 1467, 1477, 1485, 1492, 1495, 1496, 1497, 1526, 1558, 1625, 1628, 1638, 1753, 1777, 3026, 3041, 3046, 3053, 3062, 3071, 3087, 3126, 3127, 3132, 3172, 3176, 3256, 3262, 3294, 3507, 3582
Zero-point energy: 846 kJ/mol
Entropy at 298.15 K (vibrations below 60 cm^-1 counted as 60): 648.9 J/(mol K)
Rotational constants (GHz): 0.350, 0.144, 0.113

41
CC(=O)Nc1ccnc2c1[C@H](Cl)CC[C@@H]2NCC(=O)c1ccno1 C16H17ClN4O3
C -1.27 -5.44 1.44
C -1.72 -4.11 0.88
O -2.88 -3.86 0.63
N -0.68 -3.22 0.68
C -0.76 -1.89 0.28
C -1.95 -1.18 0.32
C -1.95 0.14 -0.11
N -0.87 0.76 -0.60
C 0.28 0.08 -0.63
C 0.41 -1.24 -0.16
C 1.73 -1.96 -0.27
Cl 2.25 -2.62 1.35
C 2.89 -1.12 -0.79
C 2.42 -0.16 -1.87
C 1.42 0.82 -1.28
N 2.11 1.68 -0.31
C 1.25 2.54 0.46
C 0.39 3.48 -0.38
O 0.75 3.87 -1.47
C -0.89 3.96 0.18
C -1.82 4.81 -0.32
C -2.81 4.83 0.70
N -2.50 4.06 1.71
O -1.27 3.50 1.39
H -1.20 -5.35 2.53
H -0.30 -5.74 1.06
H -2.02 -6.18 1.20
H 0.24 -3.55 0.96
H -2.86 -1.65 0.65
H -2.86 0.72 -0.07
H 1.59 -2.86 -0.87
H 3.28 -0.53 0.04
H 3.67 -1.79 -1.14
H 1.96 -0.70 -2.70
H 3.28 0.38 -2.27
H 0.96 1.41 -2.08
H 2.75 2.26 -0.84
H 1.87 3.17 1.11
H 0.61 1.96 1.12
H -1.79 5.33 -1.26
H -3.74 5.38 0.73